Geometry (calculated, isolated molecules, Å, at the energy minimum)

30
C10H19N
H 2.15 0.18 -0.39
H -0.65 1.65 2.10
H 0.90 -1.56 -1.34
H -0.39 0.81 -2.79
C -0.82 -2.70 -0.72
C -0.68 -0.17 -0.90
H 2.03 1.23 1.03
H -1.00 3.46 0.59
H -0.32 3.17 -1.77
H -0.42 -1.56 -2.49
C -0.83 2.47 0.18
H 2.90 -0.31 1.12
H 0.81 0.17 3.10
H -0.03 -1.36 2.80
H 0.91 1.10 -1.65
H -1.77 -0.16 -1.00
C 2.03 0.18 0.69
C -0.17 1.01 -1.74
C -0.64 1.45 1.03
H -1.19 -0.58 1.12
N 0.85 -0.56 1.08
H -1.90 -2.66 -0.77
C -0.19 -1.51 -1.43
C -0.83 2.31 -1.31
H -0.50 -3.64 -1.17
H -0.52 -2.72 0.33
C 0.83 -0.76 2.52
C -0.43 0.02 0.61
H 1.73 -1.31 2.81
H -1.86 2.35 -1.67

Structure: CC[C@@H]1CCC=C[C@@H]1N(C)C

28
C10H16O2
H -1.70 3.11 -0.60
C -0.94 -3.79 -0.65
H 1.06 -0.45 -1.15
C 0.08 -2.70 -0.79
H -2.78 1.88 0.04
H -2.82 2.29 -1.67
H -1.94 -3.40 -0.83
H -0.71 -4.59 -1.35
H -0.51 1.36 -1.95
C -0.22 0.77 0.09
H 0.19 2.86 0.49
H 2.12 -1.68 0.92
H -1.64 0.15 -1.38
C 2.06 0.26 1.72
H 1.44 2.03 -0.42
C -2.16 2.15 -0.81
C 1.67 -0.69 0.88
C 0.61 -0.48 -0.16
H -0.91 -4.18 0.36
C 1.51 1.66 1.69
H 2.33 2.38 1.80
O -0.31 -1.60 -0.13
H 0.86 1.81 2.56
C 0.74 1.92 0.41
H 2.82 0.04 2.47
O 1.12 -2.80 -1.39
H -0.84 0.58 0.97
C -1.13 1.07 -1.10

Structure: CC[C@@H]1CCC=C[C@H]1OC(C)=O

27
C9H16OS
H -1.79 0.61 -0.16
C -1.03 -2.15 0.66
H -1.30 -3.20 0.73
H 3.54 -1.21 -1.48
H -0.08 -2.46 -1.17
H -0.98 2.68 0.83
H 0.18 0.07 2.08
C 2.46 -1.32 -1.45
H 0.68 2.18 0.68
C -0.83 0.13 1.69
H -0.07 -0.04 -1.68
C -1.48 -1.25 1.76
H 2.05 -1.19 -2.45
C -0.35 -1.74 -0.41
C -0.30 2.10 0.21
H 2.20 -2.29 -1.03
C 0.05 -0.32 -0.62
C -0.26 2.70 -1.19
S 1.85 -0.03 -0.35
H -1.27 -1.71 2.73
H -0.04 3.76 -1.15
C -0.77 0.65 0.25
H -2.57 -1.16 1.70
H -1.23 2.58 -1.69
O 2.21 -0.46 1.02
H -1.39 0.84 2.30
H 0.50 2.23 -1.81

Structure: CC[C@@H]1CCC=C[C@@H]1[S@](C)=O

27
C9H16OS
C -0.49 2.95 1.16
C -0.46 1.93 0.03
H 0.35 -0.95 1.81
H 2.86 -0.67 -1.00
C 1.90 -0.47 -0.54
C -1.33 -2.87 -1.78
H 0.87 -1.16 -2.22
H -1.29 2.13 -0.65
C -0.57 0.48 0.52
H 2.65 -0.37 1.45
H -0.51 3.97 0.76
C 0.79 -0.74 -1.22
H -1.22 -0.05 -1.48
C 0.54 0.08 1.49
H 0.51 0.71 2.37
H -0.29 -3.13 -1.92
H -1.53 0.38 1.04
C 1.91 0.14 0.83
O -0.72 -2.76 0.77
H -1.71 -2.26 -2.60
S -1.51 -1.99 -0.22
C -0.58 -0.47 -0.69
H 0.46 2.04 -0.55
H 2.26 1.17 0.75
H 0.39 2.87 1.80
H -1.37 2.82 1.78
H -1.93 -3.78 -1.68

Structure: CC[C@@H]1CCC=C[C@H]1[S@@](C)=O

35
C15H17F3
H 0.15 0.57 -2.52
C -0.78 -0.61 1.36
H 3.11 2.55 0.93
C -2.44 -2.18 0.61
H 1.26 2.97 2.76
H -3.42 -1.69 -1.23
C 1.03 0.27 -1.93
H -1.31 -2.40 2.42
F -3.75 -3.92 -0.29
C -3.24 -3.42 0.84
H -0.79 2.06 -0.70
F -2.50 -4.39 1.41
H 3.14 0.46 -0.23
C -1.96 -0.22 -0.69
H 3.03 1.33 2.17
C 2.21 0.71 0.28
H 2.46 1.28 -3.20
C -1.49 -1.79 1.55
C 1.17 1.19 -0.73
C -0.19 1.45 -0.02
C -0.99 0.18 0.23
C 0.02 2.23 1.25
H 0.83 -0.75 -1.59
H 2.08 -0.36 -3.72
C 1.20 2.37 1.85
C 2.47 1.76 1.34
C 2.25 0.28 -2.85
H 1.50 2.17 -1.09
H 3.14 -0.09 -2.34
H -2.15 0.39 -1.56
C -2.68 -1.39 -0.51
H 1.85 -0.22 0.74
F -4.27 -3.20 1.67
H -0.86 2.68 1.69
H -0.06 -0.30 2.10

Structure: CC[C@@H]1CCC=C[C@@H]1c1ccc(C(F)(F)F)cc1

24
C8H15N
C 0.21 2.62 -0.01
H 0.75 -0.94 -2.03
C -0.64 -0.26 0.10
H 0.95 2.17 1.98
H 1.70 -1.67 -0.72
C -0.97 0.67 -1.04
C 0.21 1.78 1.27
H 1.24 2.78 -0.35
H 1.44 0.25 0.40
H -0.85 2.55 -1.96
N -0.42 -1.61 -0.43
H -0.20 3.61 0.19
H -1.29 -2.53 1.23
C 0.50 0.32 0.95
C -0.39 -2.61 0.62
C 0.75 -1.73 -1.28
H 0.61 -0.26 1.87
H 0.49 -2.53 1.28
C -0.58 1.95 -1.09
H -0.77 1.86 1.75
H -1.56 0.24 -1.84
H 0.72 -2.69 -1.79
H -1.53 -0.34 0.73
H -0.37 -3.60 0.17

Structure: CN(C)[C@@H]1C=CCCC1